## Reaction enthalpies from bond strengths, calculated (gas phase, 298.15 K, bond dissociation enthalpies in kcal/mol, ±0.4 kcal/mol)

SC1=NOCC1 + hydrogen chloride, Cl → ClC1=NOCC1 + hydrogen sulfide, S
Broken: C-S in SC1=NOCC1 89.7, Cl-H in hydrogen chloride, Cl 103.0
Formed: C-Cl in ClC1=NOCC1 95.5, S-H in hydrogen sulfide, S 90.9
ΔH = 192.7 - 186.4 = 6.3 kcal/mol

BrN1CCCO1 + hydrogen, [H][H] → hydrogen bromide, Br + C1CNOC1
Broken: Br-N in BrN1CCCO1 36.0, H-H in hydrogen, [H][H] 104.1
Formed: Br-H in hydrogen bromide, Br 87.2, N-H in C1CNOC1 77.2
ΔH = 140.1 - 164.4 = -24.3 kcal/mol

C1CON(C2CC2)C1 + chloromethane, CCl → methane, C + ClC1(N2CCCO2)CC1
Broken: H-C in C1CON(C2CC2)C1 101.3, C-Cl in chloromethane, CCl 83.6
Formed: H-C in methane, C 104.7, C-Cl in ClC1(N2CCCO2)CC1 86.6
ΔH = 184.9 - 191.3 = -6.4 kcal/mol